Reaction enthalpies from bond strengths (calculated, gas phase, 298.15 K, bond dissociation enthalpies in kcal/mol, ±0.5 kcal/mol):

C=CC1CC(=O)NC1=O + water, O → vinyl alcohol, C=CO + O=C1CCC(=O)N1: ΔH 8.1 kcal/mol
  broken: C-C in C=CC1CC(=O)NC1=O 94.2, O-H in water, O 118.6
  formed: C-O in vinyl alcohol, C=CO 109.7, C-H in O=C1CCC(=O)N1 95.0

CC1CC(=O)NC1=O + hydrogen chloride, Cl → CC1(Cl)CC(=O)NC1=O + hydrogen, [H][H]: ΔH 16.5 kcal/mol
  broken: C-H in CC1CC(=O)NC1=O 90.1, Cl-H in hydrogen chloride, Cl 103.0
  formed: C-Cl in CC1(Cl)CC(=O)NC1=O 72.5, H-H in hydrogen, [H][H] 104.1